## Electron affinities of radicals, computed (gas phase, 298.15 K, ±0.5 kcal/mol)

radical	anion	electron affinity (kcal/mol)
COC(CC(C)C)=NCB([O])O	COC(CC(C)C)=NCB([O-])O	65.3
[CH2]S(=O)(=O)C(N)C(=O)O	[CH2-]S(=O)(=O)C(N)C(=O)O	62.1
CS(=O)(=O)[C](N)C(=O)O	CS(=O)(=O)[C-](N)C(=O)O	56.3
CS(=O)(=O)C(N)C([O])=O	CS(=O)(=O)C(N)C(=O)[O-]	101.2
[C]#CCOC(=O)C(N)C=C	[C-]#CCOC(=O)C(N)C=C	78.9
C#CCOC(=O)[C](N)C=C	C#CCOC(=O)[C-](N)C=C	33.0
C#CCOC(=O)C([NH])C=C	C#CCOC(=O)C([NH-])C=C	34.5